Bond dissociation enthalpies (computed, gas phase, 298.15 K, from a machine-learned potential, ±0.4 kcal/mol):

c1cc2c(nn1)CCO2:

{"bond": "C-H", "radicals_formed": "[c]1cc2c(nn1)CCO2 + hydrogen atom, [H]", "bond_dissociation_enthalpy_kcal_per_mol": 108.4}
{"bond": "C-H", "radicals_formed": "[c]1cnnc2c1OCC2 + hydrogen atom, [H]", "bond_dissociation_enthalpy_kcal_per_mol": 113.4}
{"bond": "C-H", "radicals_formed": "[CH]1COc2ccnnc21 + hydrogen atom, [H]", "bond_dissociation_enthalpy_kcal_per_mol": 87.6}
{"bond": "C-H", "radicals_formed": "[CH]1Cc2nnccc2O1 + hydrogen atom, [H]", "bond_dissociation_enthalpy_kcal_per_mol": 95.8}

O=C(CBr)CCO:

{"bond": "C-C", "radicals_formed": "O=[C]CCO + [CH2]Br", "bond_dissociation_enthalpy_kcal_per_mol": 82.0}
{"bond": "C-Br", "radicals_formed": "[CH2]C(=O)CCO + bromine atom, [Br]", "bond_dissociation_enthalpy_kcal_per_mol": 62.2}
{"bond": "C-C", "radicals_formed": "O=[C]CBr + [CH2]CO", "bond_dissociation_enthalpy_kcal_per_mol": 85.5}
{"bond": "C-C", "radicals_formed": "[CH2]C(=O)CBr + [CH2]O", "bond_dissociation_enthalpy_kcal_per_mol": 82.6}
{"bond": "C-O", "radicals_formed": "[CH2]CC(=O)CBr + hydroxyl radical, [OH]", "bond_dissociation_enthalpy_kcal_per_mol": 96.1}
{"bond": "C-H", "radicals_formed": "O=C([CH]Br)CCO + hydrogen atom, [H]", "bond_dissociation_enthalpy_kcal_per_mol": 93.5}
{"bond": "C-H", "radicals_formed": "O=C([CH]CO)CBr + hydrogen atom, [H]", "bond_dissociation_enthalpy_kcal_per_mol": 93.5}
{"bond": "C-H", "radicals_formed": "O=C(CBr)C[CH]O + hydrogen atom, [H]", "bond_dissociation_enthalpy_kcal_per_mol": 94.9}
{"bond": "O-H", "radicals_formed": "[O]CCC(=O)CBr + hydrogen atom, [H]", "bond_dissociation_enthalpy_kcal_per_mol": 107.6}

C=C=CCS:

{"bond": "C-C", "radicals_formed": "[CH]=C=C + [CH2]S", "bond_dissociation_enthalpy_kcal_per_mol": 73.4}
{"bond": "C-S", "radicals_formed": "[CH2]C=C=C + sulfanyl radical, [SH]", "bond_dissociation_enthalpy_kcal_per_mol": 62.0}
{"bond": "C-H", "radicals_formed": "[CH]=C=CCS + hydrogen atom, [H]", "bond_dissociation_enthalpy_kcal_per_mol": 89.6}
{"bond": "C-H", "radicals_formed": "C=C=[C]CS + hydrogen atom, [H]", "bond_dissociation_enthalpy_kcal_per_mol": 89.8}
{"bond": "C-H", "radicals_formed": "C=C=C[CH]S + hydrogen atom, [H]", "bond_dissociation_enthalpy_kcal_per_mol": 84.6}
{"bond": "S-H", "radicals_formed": "C=C=CC[S] + hydrogen atom, [H]", "bond_dissociation_enthalpy_kcal_per_mol": 87.7}

C=CCN(C)C=CCO:

{"bond": "C-C", "radicals_formed": "vinyl radical, [CH]=C + [CH2]N(C)C=CCO", "bond_dissociation_enthalpy_kcal_per_mol": 91.0}
{"bond": "C-N", "radicals_formed": "allyl radical, [CH2]C=C + C[N]C=CCO", "bond_dissociation_enthalpy_kcal_per_mol": 55.1}
{"bond": "C-N", "radicals_formed": "C=CC[N]C=CCO + methyl radical, [CH3]", "bond_dissociation_enthalpy_kcal_per_mol": 70.2}
{"bond": "C-N", "radicals_formed": "C=CC[N]C + [CH]=CCO", "bond_dissociation_enthalpy_kcal_per_mol": 96.9}
{"bond": "C-C", "radicals_formed": "[CH]=CN(C)CC=C + [CH2]O", "bond_dissociation_enthalpy_kcal_per_mol": 99.5}
{"bond": "C-O", "radicals_formed": "[CH2]C=CN(C)CC=C + hydroxyl radical, [OH]", "bond_dissociation_enthalpy_kcal_per_mol": 78.5}
{"bond": "C-H", "radicals_formed": "[CH]=CCN(C)C=CCO + hydrogen atom, [H]", "bond_dissociation_enthalpy_kcal_per_mol": 110.9}
{"bond": "C-H", "radicals_formed": "C=[C]CN(C)C=CCO + hydrogen atom, [H]", "bond_dissociation_enthalpy_kcal_per_mol": 108.7}
{"bond": "C-H", "radicals_formed": "C=C[CH]N(C)C=CCO + hydrogen atom, [H]", "bond_dissociation_enthalpy_kcal_per_mol": 80.0}
{"bond": "C-H", "radicals_formed": "[CH2]N(C=CCO)CC=C + hydrogen atom, [H]", "bond_dissociation_enthalpy_kcal_per_mol": 91.3}
{"bond": "C-H", "radicals_formed": "C=CCN(C)[C]=CCO + hydrogen atom, [H]", "bond_dissociation_enthalpy_kcal_per_mol": 106.6}
{"bond": "C-H", "radicals_formed": "C=CCN(C)C=[C]CO + hydrogen atom, [H]", "bond_dissociation_enthalpy_kcal_per_mol": 111.0}
{"bond": "C-H", "radicals_formed": "C=CCN(C)C=C[CH]O + hydrogen atom, [H]", "bond_dissociation_enthalpy_kcal_per_mol": 81.5}
{"bond": "O-H", "radicals_formed": "C=CCN(C)C=CC[O] + hydrogen atom, [H]", "bond_dissociation_enthalpy_kcal_per_mol": 105.2}

CN=NCCCl:

{"bond": "C-N", "radicals_formed": "methyl radical, [CH3] + [N]=NCCCl", "bond_dissociation_enthalpy_kcal_per_mol": 54.5}
{"bond": "C-N", "radicals_formed": "CN=[N] + [CH2]CCl", "bond_dissociation_enthalpy_kcal_per_mol": 53.1}
{"bond": "C-C", "radicals_formed": "[CH2]N=NC + [CH2]Cl", "bond_dissociation_enthalpy_kcal_per_mol": 76.3}
{"bond": "C-Cl", "radicals_formed": "[CH2]CN=NC + chlorine atom, [Cl]", "bond_dissociation_enthalpy_kcal_per_mol": 84.6}
{"bond": "C-H", "radicals_formed": "[CH2]N=NCCCl + hydrogen atom, [H]", "bond_dissociation_enthalpy_kcal_per_mol": 89.3}
{"bond": "C-H", "radicals_formed": "CN=N[CH]CCl + hydrogen atom, [H]", "bond_dissociation_enthalpy_kcal_per_mol": 86.5}
{"bond": "C-H", "radicals_formed": "CN=NC[CH]Cl + hydrogen atom, [H]", "bond_dissociation_enthalpy_kcal_per_mol": 98.0}

[SiH3]OCS:

{"bond": "O-Si", "radicals_formed": "[SiH3] + [O]CS", "bond_dissociation_enthalpy_kcal_per_mol": 110.0}
{"bond": "C-O", "radicals_formed": "[O][SiH3] + [CH2]S", "bond_dissociation_enthalpy_kcal_per_mol": 88.6}
{"bond": "C-S", "radicals_formed": "[CH2]O[SiH3] + sulfanyl radical, [SH]", "bond_dissociation_enthalpy_kcal_per_mol": 71.0}
{"bond": "Si-H", "radicals_formed": "[SiH2]OCS + hydrogen atom, [H]", "bond_dissociation_enthalpy_kcal_per_mol": 91.6}
{"bond": "C-H", "radicals_formed": "[SiH3]O[CH]S + hydrogen atom, [H]", "bond_dissociation_enthalpy_kcal_per_mol": 92.2}
{"bond": "S-H", "radicals_formed": "[SiH3]OC[S] + hydrogen atom, [H]", "bond_dissociation_enthalpy_kcal_per_mol": 85.4}

COCSSCC1CC1:

{"bond": "C-O", "radicals_formed": "methyl radical, [CH3] + [O]CSSCC1CC1", "bond_dissociation_enthalpy_kcal_per_mol": 81.4}
{"bond": "C-O", "radicals_formed": "methoxy radical, C[O] + [CH2]SSCC1CC1", "bond_dissociation_enthalpy_kcal_per_mol": 81.0}
{"bond": "C-S", "radicals_formed": "[CH2]OC + [S]SCC1CC1", "bond_dissociation_enthalpy_kcal_per_mol": 56.9}
{"bond": "S-S", "radicals_formed": "COC[S] + [S]CC1CC1", "bond_dissociation_enthalpy_kcal_per_mol": 66.1}
{"bond": "C-S", "radicals_formed": "COCS[S] + [CH2]C1CC1", "bond_dissociation_enthalpy_kcal_per_mol": 58.7}
{"bond": "C-C", "radicals_formed": "[CH2]SSCOC + [CH]1CC1", "bond_dissociation_enthalpy_kcal_per_mol": 94.0}
{"bond": "C-H", "radicals_formed": "[CH2]OCSSCC1CC1 + hydrogen atom, [H]", "bond_dissociation_enthalpy_kcal_per_mol": 97.1}
{"bond": "C-H", "radicals_formed": "CO[CH]SSCC1CC1 + hydrogen atom, [H]", "bond_dissociation_enthalpy_kcal_per_mol": 92.5}
{"bond": "C-H", "radicals_formed": "COCSS[CH]C1CC1 + hydrogen atom, [H]", "bond_dissociation_enthalpy_kcal_per_mol": 92.7}
{"bond": "C-H", "radicals_formed": "COCSSC[C]1CC1 + hydrogen atom, [H]", "bond_dissociation_enthalpy_kcal_per_mol": 106.9}
{"bond": "C-H", "radicals_formed": "COCSSCC1[CH]C1 + hydrogen atom, [H]", "bond_dissociation_enthalpy_kcal_per_mol": 108.6}

CP(C)C=CC1CC1:

{"bond": "C-P", "radicals_formed": "methyl radical, [CH3] + C[P]C=CC1CC1", "bond_dissociation_enthalpy_kcal_per_mol": 69.1}
{"bond": "C-P", "radicals_formed": "C[P]C + [CH]=CC1CC1", "bond_dissociation_enthalpy_kcal_per_mol": 84.8}
{"bond": "C-C", "radicals_formed": "[CH]=CP(C)C + [CH]1CC1", "bond_dissociation_enthalpy_kcal_per_mol": 109.6}
{"bond": "C-H", "radicals_formed": "[CH2]P(C)C=CC1CC1 + hydrogen atom, [H]", "bond_dissociation_enthalpy_kcal_per_mol": 98.3}
{"bond": "C-H", "radicals_formed": "CP(C)[C]=CC1CC1 + hydrogen atom, [H]", "bond_dissociation_enthalpy_kcal_per_mol": 101.9}
{"bond": "C-H", "radicals_formed": "CP(C)C=[C]C1CC1 + hydrogen atom, [H]", "bond_dissociation_enthalpy_kcal_per_mol": 105.9}
{"bond": "C-H", "radicals_formed": "CP(C)C=C[C]1CC1 + hydrogen atom, [H]", "bond_dissociation_enthalpy_kcal_per_mol": 94.5}
{"bond": "C-H", "radicals_formed": "CP(C)C=CC1[CH]C1 + hydrogen atom, [H]", "bond_dissociation_enthalpy_kcal_per_mol": 109.3}